Reaction thermochemistry, computed (gas phase, 298.15 K, from a machine-learned potential, ±2 kJ/mol):

| reaction | reaction enthalpy (kJ/mol) |
| --- | --- |
| NCC1C=CCOO1 + Br ⇌ NCC1OOCCC1Br | -76 |
| NCC1C=CCOO1 + BrBr ⇌ NCC1OOCC(Br)C1Br | -115 |
| NCC1C=CCOO1 + ClCl ⇌ NC(Cl)C1C=CCOO1 + Cl | -137 |
| NCC1C=CCOO1 + Br ⇌ NCC1CC(Br)COO1 | -73 |
| NCC1C=CCOO1 + Cl ⇌ NCC1OOCCC1Cl | -66 |
| NCC1C=CCOO1 + ClCl ⇌ NCC1(Cl)C=CCOO1 + Cl | -139 |
| NCC1C=CCOO1 + Cl ⇌ NCC1CC(Cl)COO1 | -69 |
| NCC1C=CCOO1 + O ⇌ NCC1OOCCC1O | -55 |
| O=[N+]([O-])C1C=CCOO1 + ClCl ⇌ O=[N+]([O-])C1C=CC(Cl)OO1 + Cl | -124 |
| O=[N+]([O-])C1C=CCOO1 + [H][H] ⇌ O=[N+]([O-])C1CCCOO1 | -126 |
| O=[N+]([O-])C1C=CCOO1 + 3 [H][H] ⇌ NC1C=CCOO1 + 2 O | -472 |
| O=[N+]([O-])C1C=CCOO1 + Br ⇌ O=[N+]([O-])C1CC(Br)COO1 | -61 |
| O=[N+]([O-])C1C=CCOO1 + ClCl ⇌ O=[N+]([O-])C1(Cl)C=CCOO1 + Cl | -96 |
| O=[N+]([O-])C1C=CCOO1 + Br ⇌ O=[N+]([O-])C1OOCCC1Br | -57 |
| O=[N+]([O-])C1C=CCOO1 + Cl ⇌ O=[N+]([O-])C1OOCCC1Cl | -48 |
| O=[N+]([O-])C1C=CCOO1 + Cl ⇌ O=[N+]([O-])C1CC(Cl)COO1 | -64 |
| OC1C=CCOO1 + O ⇌ OC1CCOOC1O | -49 |
| OC1C=CCOO1 + Cl ⇌ OC1CC(Cl)COO1 | -67 |
| OC1C=CCOO1 + Br ⇌ OC1CC(Br)COO1 | -72 |
| OC1C=CCOO1 + Br ⇌ OC1OOCCC1Br | -70 |
| OC1C=CCOO1 + O ⇌ OC1COOC(O)C1 | -54 |
| OC1C=CCOO1 + Cl ⇌ OC1OOCCC1Cl | -62 |
| OC1C=CCOO1 + [H][H] ⇌ OC1CCCOO1 | -123 |
| OC1C=CCOO1 + BrBr ⇌ OC1OOCC(Br)C1Br | -111 |